# Computed conformers (gas phase, atoms numbered as in the SMILES, hydrogens last, ±0.4 kJ/mol)

## COC(=O)[C@H]1CN(OC)CCO1

conformer	shape	ΔE (kJ/mol)
1	C1-O2-C3-O4 0°; O2-C3-C5-C6 -120°; C6-N7-O8-C9 -108°; C3 on C5 equatorial; O8 on N7 equatorial	0.00
2	C1-O2-C3-O4 -2°; O2-C3-C5-C6 -167°; C6-N7-O8-C9 -119°; C3 on C5 equatorial; O8 on N7 equatorial	0.39
3	C1-O2-C3-O4 1°; O2-C3-C5-C6 70°; C6-N7-O8-C9 -121°; C3 on C5 equatorial; O8 on N7 equatorial	0.52
4	C1-O2-C3-O4 0°; O2-C3-C5-C6 69°; C6-N7-O8-C9 61°; C3 on C5 equatorial; O8 on N7 equatorial	22.69
5	C1-O2-C3-O4 0°; O2-C3-C5-C6 71°; C6-N7-O8-C9 67°; C3 on C5 equatorial; O8 on N7 equatorial	22.72

## CS[C@H]1NC(=O)[C@@H]1CO

conformer	shape	ΔE (kJ/mol)
1	C1-S2-C3-N4 -55°; C5-C7-C8-O9 -46°; C7-C8-O9-H18 74°	0.00
2	C1-S2-C3-N4 -55°; C5-C7-C8-O9 68°; C7-C8-O9-H18 -53°	2.33
3	C1-S2-C3-N4 78°; C5-C7-C8-O9 -46°; C7-C8-O9-H18 73°	4.17
4	C1-S2-C3-N4 -54°; C5-C7-C8-O9 -54°; C7-C8-O9-H18 161°	5.68
5	C1-S2-C3-N4 77°; C5-C7-C8-O9 68°; C7-C8-O9-H18 -52°	6.85